Computed effects of one substituent (isolated molecules, 298.15 K, machine-learned potential, ±0.02 eV)

Bond dissociation enthalpy

substituent: molecule | product | bond dissociation enthalpy (eV)
- methoxy: C#Cc1cncc(OC)c1 | C#Cc1[c]ncc(OC)c1 + [H] | 4.734
- acetoxy: C#Cc1cncc(OC(C)=O)c1 | C#Cc1[c]ncc(OC(C)=O)c1 + [H] | 4.719
- carboxy: C#Cc1cncc(C(=O)O)c1 | C#Cc1[c]ncc(C(=O)O)c1 + [H] | 4.706
- methylsulfonyl: C#Cc1cncc(S(C)(=O)=O)c1 | C#Cc1[c]ncc(S(C)(=O)=O)c1 + [H] | 4.716
- amino: C#Cc1cncc(N)c1 | C#Cc1[c]ncc(N)c1 + [H] | 4.739
- formyl: C#Cc1cncc(C=O)c1 | C#Cc1[c]ncc(C=O)c1 + [H] | 4.712
- H: 3-ethynylpyridine, C#Cc1cccnc1 | C#Cc1[c]nccc1 + [H] | 4.693
- ethyl: C#Cc1cncc(CC)c1 | C#Cc1[c]ncc(CC)c1 + [H] | 4.700

- carbamoyl: NC(=O)c1c[nH]c(O)n1 | NC(=O)c1[c][nH]c(O)n1 + [H] | 5.316
- hydroxy: Oc1c[nH]c(O)n1 | Oc1[c][nH]c(O)n1 + [H] | 4.936
- trifluoromethyl: Oc1nc(C(F)(F)F)c[nH]1 | Oc1nc(C(F)(F)F)[c][nH]1 + [H] | 5.301
- amino: Nc1c[nH]c(O)n1 | Nc1[c][nH]c(O)n1 + [H] | 4.714
- chloro: Oc1nc(Cl)c[nH]1 | Oc1nc(Cl)[c][nH]1 + [H] | 5.311
- methylsulfonyl: CS(=O)(=O)c1c[nH]c(O)n1 | CS(=O)(=O)c1[c][nH]c(O)n1 + [H] | 5.344
- acetamido: CC(=O)Nc1c[nH]c(O)n1 | CC(=O)Nc1[c][nH]c(O)n1 + [H] | 5.063
- acetyl: CC(=O)c1c[nH]c(O)n1 | CC(=O)c1[c][nH]c(O)n1 + [H] | 5.294

Deprotonation enthalpy

substituent: molecule | product | deprotonation enthalpy (eV)
- ethynyl: C#CCC(=O)CC=C | C#CCC(=O)[CH-]C=C | 15.069
- H: C=CCC(C)=O | C=C[CH-]C(C)=O | 15.295
- tert-butyl: C=CCC(=O)CC(C)(C)C | C=C[CH-]C(=O)CC(C)(C)C | 15.179
- chloro: C=CCC(=O)CCl | C=C[CH-]C(=O)CCl | 14.904
- formyl: C=CCC(=O)CC=O | C=C[CH-]C(=O)CC=O | 14.818
- ethyl: C=CCC(=O)CCC | C=C[CH-]C(=O)CCC | 15.245
- acetyl: C=CCC(=O)CC(C)=O | C=C[CH-]C(=O)CC(C)=O | 14.897
- trifluoromethyl: C=CCC(=O)CC(F)(F)F | C=C[CH-]C(=O)CC(F)(F)F | 14.895